**Deprotonation enthalpies, computed (gas phase, 298.15 K, ±1.7 kJ/mol)**

**CCS**

{"ion_formed": "CC[S-]", "atom": "S", "deprotonation_enthalpy_kj_per_mol": 1488}

**CCCC=CCC#N**

{"ion_formed": "CCCC=C[CH-]C#N", "atom": "C", "deprotonation_enthalpy_kj_per_mol": 1496}